**Bond dissociation enthalpies, computed (gas phase, 298.15 K, machine-learned potential, ±0.5 kcal/mol)**

OC1CCC(C2CC2)CC1

| bond | radicals formed | bond dissociation enthalpy (kcal/mol) |
| --- | --- | --- |
| C-H | OC1CCC(C2[CH]C2)CC1 + [H] | 108.8 |
| C-H | OC1CCC([C]2CC2)CC1 + [H] | 106.5 |
| O-H | [O]C1CCC(C2CC2)CC1 + [H] | 105.6 |
| C-H | OC1[CH]CC(C2CC2)CC1 + [H] | 99.8 |
| C-H | OC1C[CH]C(C2CC2)CC1 + [H] | 99.2 |
| C-C | OC1CC[CH]CC1 + [CH]1CC1 | 98.5 |
| C-H | OC1CC[C](C2CC2)CC1 + [H] | 96.5 |
| C-O | [OH] + [CH]1CCC(C2CC2)CC1 | 96.0 |
| C-H | O[C]1CCC(C2CC2)CC1 + [H] | 94.2 |

CC(=O)OC1C=CC(c2ccc(C#N)cc2)C=C1

| bond | radicals formed | bond dissociation enthalpy (kcal/mol) |
| --- | --- | --- |
| C-C | CC(=O)OC1C=CC(c2cc[c]cc2)C=C1 + [C]#N | 134.1 |
| C-H | CC(=O)OC1C=CC(c2c[c]c(C#N)cc2)C=C1 + [H] | 114.3 |
| C-H | CC(=O)OC1C=CC(c2[c]cc(C#N)cc2)C=C1 + [H] | 113.3 |
| C-H | CC(=O)OC1[C]=CC(c2ccc(C#N)cc2)C=C1 + [H] | 111.3 |
| C-H | CC(=O)OC1C=[C]C(c2ccc(C#N)cc2)C=C1 + [H] | 110.6 |
| C-O | C[C]=O + N#Cc1ccc(C2C=CC([O])C=C2)cc1 | 100.8 |
| C-H | [CH2]C(=O)OC1C=CC(c2ccc(C#N)cc2)C=C1 + [H] | 98.5 |
| C-C | [CH3] + N#Cc1ccc(C2C=CC(O[C]=O)C=C2)cc1 | 93.7 |
| C-C | CC(=O)OC1C=C[CH]C=C1 + N#Cc1cc[c]cc1 | 79.4 |
| C-H | CC(=O)O[C]1C=CC(c2ccc(C#N)cc2)C=C1 + [H] | 77.4 |
| C-H | CC(=O)OC1C=C[C](c2ccc(C#N)cc2)C=C1 + [H] | 70.9 |
| C-O | CC([O])=O + N#Cc1ccc(C2C=C[CH]C=C2)cc1 | 65.1 |

CC(C)(C)N1C=CC=CC1

| bond | radicals formed | bond dissociation enthalpy (kcal/mol) |
| --- | --- | --- |
| C-H | CC(C)(C)N1C=[C]C=CC1 + [H] | 115.3 |
| C-H | CC(C)(C)N1C=CC=[C]C1 + [H] | 111.7 |
| C-H | CC(C)(C)N1C=C[C]=CC1 + [H] | 111.1 |
| C-H | CC(C)(C)N1[C]=CC=CC1 + [H] | 105.1 |
| C-H | [CH2]C(C)(C)N1C=CC=CC1 + [H] | 101.2 |
| C-C | [CH3] + C[C](C)N1C=CC=CC1 | 78.9 |
| C-H | CC(C)(C)N1[CH]C=CC=C1 + [H] | 67.9 |
| C-N | C[C](C)C + C1=CC[N]C=C1 | 57.3 |

N#CCC1=CC(B(O)O)C1

| bond | radicals formed | bond dissociation enthalpy (kcal/mol) |
| --- | --- | --- |
| B-O | N#CCC1=CC([B]O)C1 + [OH] | 150.6 |
| O-H | N#CCC1=CC(B([O])O)C1 + [H] | 114.2 |
| C-H | N#CCC1=[C]C(B(O)O)C1 + [H] | 111.2 |
| C-C | [C]#N + [CH2]C1=CC(B(O)O)C1 | 104.5 |
| C-C | [CH2]C#N + OB(O)C1C=[C]C1 | 95.2 |
| C-B | N#CCC1=C[CH]C1 + O[B]O | 94.3 |
| C-H | N#CCC1=CC(B(O)O)[CH]1 + [H] | 90.9 |
| C-H | N#CCC1=C[C](B(O)O)C1 + [H] | 84.6 |
| C-H | N#C[CH]C1=CC(B(O)O)C1 + [H] | 79.9 |

CS(=O)CCc1ccc(C(F)(F)F)cc1

| bond | radicals formed | bond dissociation enthalpy (kcal/mol) |
| --- | --- | --- |
| C-F | CS(=O)CCc1ccc([C](F)F)cc1 + [F] | 119.4 |
| C-H | CS(=O)CCc1c[c]c(C(F)(F)F)cc1 + [H] | 114.2 |
| C-H | CS(=O)CCc1[c]cc(C(F)(F)F)cc1 + [H] | 113.7 |
| C-C | CS(=O)CCc1cc[c]cc1 + F[C](F)F | 110.9 |
| C-C | [CH2]CS(C)=O + FC(F)(F)c1cc[c]cc1 | 102.5 |
| C-H | [CH2]S(=O)CCc1ccc(C(F)(F)F)cc1 + [H] | 101.4 |
| C-H | CS(=O)[CH]Cc1ccc(C(F)(F)F)cc1 + [H] | 98.2 |
| C-H | CS(=O)C[CH]c1ccc(C(F)(F)F)cc1 + [H] | 87.8 |
| C-C | [CH2]S(C)=O + [CH2]c1ccc(C(F)(F)F)cc1 | 78.3 |
| C-S | C[S]=O + [CH2]Cc1ccc(C(F)(F)F)cc1 | 55.2 |
| C-S | [CH3] + O=[S]CCc1ccc(C(F)(F)F)cc1 | 54.7 |

CC(C)(C)c1ccnc(CO)c1

| bond | radicals formed | bond dissociation enthalpy (kcal/mol) |
| --- | --- | --- |
| C-H | CC(C)(C)c1[c]cnc(CO)c1 + [H] | 112.8 |
| C-H | CC(C)(C)c1[c]c(CO)ncc1 + [H] | 112.1 |
| C-H | CC(C)(C)c1c[c]nc(CO)c1 + [H] | 108.4 |
| O-H | CC(C)(C)c1ccnc(C[O])c1 + [H] | 106.4 |
| C-H | [CH2]C(C)(C)c1ccnc(CO)c1 + [H] | 102.2 |
| C-C | C[C](C)C + OCc1c[c]ccn1 | 99.3 |
| C-C | CC(C)(C)c1c[c]ncc1 + [CH2]O | 97.9 |
| C-O | [CH2]c1cc(C(C)(C)C)ccn1 + [OH] | 85.0 |
| C-H | CC(C)(C)c1ccnc([CH]O)c1 + [H] | 79.8 |
| C-C | [CH3] + C[C](C)c1ccnc(CO)c1 | 76.3 |